Torsional profiles of N/C=C/C=C=O (calculated, isolated molecules, the rest relaxed at each angle, atoms numbered as in the SMILES, hydrogens last, ±0.4 kJ/mol)

| C2-C3-C4-C5 angle (degrees) | torsional energy (kJ/mol) |
| --- | --- |
| 0 | 6.9 |
| 30 | 3.5 |
| 60 | 3.9 |
| 90 | 8.3 |
| 120 | 9.7 |
| 150 | 3.8 |
| 180 | 0.0 |
| 210 | 3.8 |
| 240 | 9.7 |
| 270 | 8.3 |
| 300 | 3.9 |
| 330 | 3.5 |